Isomers (calculated, gas phase, 298.15 K):

C8H12O2S (±0.5 kcal/mol):

isomer: ΔH relative to the lowest isomer listed (kcal/mol)
C=CC[C@@H](O)/C=C/C(=O)SC: 0.0
C=CCC(=O)/C=C/[C@@H](O)SC: 8.4
C#CC[C@@H](O)CC(=O)CSC: 18.1

C8H9F3O2S (±0.2 kcal/mol):

CSC#C[C@@H]1OCC[C@H]1OC(F)(F)F: 0.0
CSC#C[C@@H]1OCC[C@@H]1OC(F)(F)F: 1.0

C14H22F3N5 (±0.3 kcal/mol):

N[C@@H]1CC[C@](NCc2c[nH]c3c2CCN[C@@H]3N)(C(F)(F)F)C1: 0.0
N[C@@H]1CC[C@@](NCc2c[nH]c3c2CCN[C@@H]3N)(C(F)(F)F)C1: 0.0
N[C@@H]1CC[C@@](NCc2c[nH]c3c2CCN[C@H]3N)(C(F)(F)F)C1: 0.4
N[C@@H]1CC[C@](NCc2c[nH]c3c2CCN[C@H]3N)(C(F)(F)F)C1: 1.4